# Calculated isomers of C10H12O2 (gas phase, 298.15 K, ±0.2 kcal/mol)

isomer: enthalpy above the lowest of these (kcal/mol)
C=C(C)CC(=O)/C=C(\O)C#CC: 0.0
C=C(C)CC(=O)/C=C(/O)C#CC: 9.5